One bond to hydrogen stretched or pressed: computed positions (Å) and forces (eV/Å, ±0.009); atoms in the order of the SMILES, hydrogens last

molecule                    bond    relaxed length (Å)  length (Å)  force on H, away from its neighbour (eV/Å)  energy above the relaxed shape (eV)
C=C(C)/N=C\C=C/SC           C5–H15  1.087               0.956       6.529                                       0.377
CP(C)[C@@H]1CC[C@@H](F)CC1  C1–H11  1.088               1.001       3.777                                       0.152
CC(C)/C=C/C(=O)CCC(=O)O     C9–H25  1.091               1.200       -2.613                                      0.158
CC(=O)N[C@H](Cl)CCCCl       C7–H17  1.092               1.004       3.659                                       0.146
[SiH3]C1=NNCC1              N4–H10  1.008               1.310       -5.316                                      1.113
C[C@H]1N[C@@H]1c1ccncc1     N3–H15  1.014               0.892       7.878                                       0.420

C=C(C)/N=C\C=C/SC

20
positions, forces
C 0.760 2.631 0.932 0.018 0.024 0.002
C 1.508 1.544 1.148 -0.015 -0.046 0.013
C 2.995 1.508 0.986 0.023 0.023 0.028
N 0.975 0.351 1.673 0.138 0.194 0.038
C 0.134 -0.343 1.001 2.161 5.040 -2.954
C -0.311 -0.110 -0.365 0.031 0.087 -0.081
C -1.277 -0.834 -0.961 0.025 0.037 -0.002
S -2.255 -2.046 -0.177 0.007 -0.003 0.007
C -2.882 -2.897 -1.636 -0.012 -0.022 -0.006
H 1.221 3.561 0.632 -0.006 -0.010 -0.001
H -0.307 2.616 1.099 -0.009 -0.003 0.001
H 3.464 1.234 1.931 -0.006 -0.001 -0.013
H 3.280 0.753 0.253 -0.001 -0.006 -0.007
H 3.375 2.475 0.664 -0.003 -0.007 -0.006
H -0.210 -1.123 1.433 -2.343 -5.318 2.976
H 0.172 0.673 -0.933 -0.014 0.004 -0.013
H -1.530 -0.645 -1.997 0.001 -0.003 0.008
H -3.426 -2.207 -2.276 0.004 0.005 0.007
H -3.566 -3.663 -1.280 0.001 0.007 0.002
H -2.074 -3.369 -2.188 0.003 0.000 0.006

CP(C)[C@@H]1CC[C@@H](F)CC1

26
positions, forces
C 1.826 -1.702 1.688 -2.650 -2.427 -0.029
P 0.201 -0.859 1.850 -0.021 -0.048 -0.002
C -0.876 -2.341 1.688 -0.008 0.023 0.002
C 0.038 -0.159 0.143 -0.020 -0.004 0.019
C 1.060 0.957 -0.077 0.016 0.025 0.020
C 0.911 1.597 -1.456 -0.022 -0.004 0.000
C -0.498 2.112 -1.644 0.019 0.010 0.027
F -0.621 2.651 -2.925 -0.002 -0.001 -0.012
C -1.521 1.016 -1.466 0.003 0.010 -0.010
C -1.377 0.377 -0.085 -0.021 0.002 0.010
H 2.572 -1.034 1.694 2.796 2.539 0.021
H 1.886 -2.299 0.775 -0.055 -0.034 0.011
H 1.965 -2.361 2.544 -0.052 -0.038 -0.006
H -1.924 -2.050 1.677 -0.011 -0.006 0.002
H -0.652 -2.910 0.783 0.001 0.002 -0.006
H -0.720 -2.983 2.554 0.002 -0.003 0.003
H 0.231 -0.964 -0.578 0.003 -0.012 -0.011
H 2.076 0.578 0.037 -0.004 -0.005 -0.001
H 0.921 1.719 0.697 0.003 -0.008 -0.011
H 1.111 0.859 -2.236 0.005 0.001 -0.002
H 1.620 2.415 -1.583 0.009 0.001 -0.005
H -0.695 2.929 -0.944 0.001 -0.011 -0.007
H -2.522 1.425 -1.601 -0.008 -0.004 -0.001
H -1.359 0.267 -2.245 -0.004 -0.002 0.008
H -1.602 1.119 0.688 0.006 -0.010 -0.013
H -2.113 -0.420 0.022 0.013 0.005 -0.002

CC(C)/C=C/C(=O)CCC(=O)O

26
positions, forces
C 2.841 -0.838 -2.018 -0.009 0.028 0.001
C 2.589 -0.370 -0.583 0.019 0.019 -0.014
C 3.314 0.937 -0.302 0.023 -0.022 -0.025
C 1.112 -0.308 -0.331 -0.012 -0.006 0.010
C 0.422 0.765 0.070 -0.001 -0.012 -0.002
C -1.038 0.780 0.289 0.010 -0.016 -0.014
O -1.588 1.804 0.646 -0.025 0.028 0.015
C -1.842 -0.485 0.052 -0.044 -0.068 -0.032
C -3.297 -0.289 0.426 -1.217 -1.863 -0.598
C -3.460 -0.114 1.910 -0.065 -0.119 -0.027
O -2.658 -0.452 2.743 -0.014 0.025 -0.024
O -4.649 0.433 2.224 0.022 0.001 0.006
H 2.471 -0.096 -2.726 -0.007 0.003 -0.006
H 2.337 -1.782 -2.223 -0.006 -0.017 0.000
H 3.906 -0.974 -2.195 0.012 -0.006 0.006
H 2.988 -1.140 0.087 0.001 -0.003 0.009
H 3.174 1.262 0.728 -0.006 0.008 0.009
H 2.954 1.728 -0.962 0.003 -0.006 0.012
H 4.382 0.815 -0.477 -0.018 0.005 0.004
H 0.579 -1.236 -0.511 -0.005 -0.007 -0.001
H 0.907 1.713 0.264 -0.003 0.007 -0.001
H -1.752 -0.761 -1.001 0.000 0.001 0.008
H -1.407 -1.296 0.637 -0.001 -0.001 -0.001
H -3.725 0.577 -0.073 -0.059 -0.076 -0.034
H -3.946 -1.247 0.110 1.398 2.093 0.704
H -4.673 0.489 3.188 0.001 0.006 -0.006

CC(=O)N[C@H](Cl)CCCCl

21
positions, forces
C 1.334 -2.756 0.619 0.011 0.022 -0.014
C 1.058 -1.490 -0.150 -0.002 -0.033 -0.009
O 0.809 -1.494 -1.342 0.006 0.005 0.021
N 1.058 -0.342 0.592 -0.004 0.033 -0.015
C 0.921 0.949 -0.008 -0.009 -0.027 -0.094
Cl 2.411 1.914 0.309 -0.008 0.005 0.008
C -0.283 1.723 0.497 -0.300 -0.479 -3.395
C -1.597 1.001 0.218 -0.042 0.018 -0.080
C -1.849 0.678 -1.243 -0.022 -0.002 -0.002
Cl -1.827 2.156 -2.256 0.001 -0.009 0.011
H 2.029 -3.361 0.044 -0.002 0.006 0.007
H 0.404 -3.313 0.713 -0.013 -0.010 0.001
H 1.739 -2.573 1.611 0.001 0.001 0.000
H 1.332 -0.384 1.557 0.004 -0.013 0.013
H 0.886 0.800 -1.083 0.010 -0.007 0.011
H -0.283 2.700 0.017 -0.012 -0.023 -0.070
H -0.182 1.873 1.485 0.357 0.533 3.602
H -1.622 0.053 0.762 0.001 -0.005 0.012
H -2.416 1.613 0.597 0.021 -0.016 -0.004
H -1.100 0.006 -1.653 0.007 0.002 0.003
H -2.831 0.234 -1.375 -0.001 0.000 -0.003

[SiH3]C1=NNCC1

14
positions, forces
Si -1.041 -1.693 -1.241 0.008 0.024 -0.059
C -0.053 -0.392 -0.358 -0.011 0.066 0.024
N 1.238 -0.418 -0.405 0.263 -0.126 0.187
N 1.742 0.718 0.223 4.452 -0.862 1.678
C 0.707 1.244 1.123 0.065 -0.095 0.302
C -0.561 0.833 0.381 -0.009 -0.027 -0.015
H -1.831 -1.067 -2.322 -0.007 -0.009 0.004
H -0.135 -2.708 -1.799 0.005 -0.002 0.008
H -1.989 -2.315 -0.296 -0.003 0.002 0.017
H 2.893 0.433 0.781 -4.775 1.001 -2.123
H 0.750 0.760 2.104 -0.042 0.023 -0.022
H 0.813 2.318 1.244 0.049 0.000 -0.020
H -1.402 0.626 1.038 -0.009 0.006 0.013
H -0.868 1.593 -0.342 0.012 -0.002 0.006

C[C@H]1N[C@@H]1c1ccncc1

20
positions, forces
C 0.274 -2.740 1.428 -0.047 -0.016 0.015
C -0.096 -1.744 0.368 -0.002 0.036 -0.095
N -1.478 -1.275 0.256 4.326 2.591 -5.892
C -0.438 -0.344 0.732 -0.030 -0.028 -0.148
C -0.095 0.788 -0.159 0.015 0.012 0.036
C 0.659 1.859 0.312 -0.001 -0.012 -0.039
C 0.994 2.885 -0.563 -0.002 0.014 0.008
N 0.633 2.915 -1.848 0.008 0.001 0.019
C -0.097 1.884 -2.285 -0.004 -0.010 -0.026
C -0.483 0.811 -1.494 -0.005 0.007 0.005
H -0.192 -2.479 2.379 0.009 -0.010 -0.008
H -0.057 -3.740 1.148 0.014 0.010 0.010
H 1.353 -2.770 1.574 -0.019 0.013 -0.003
H 0.374 -1.882 -0.598 0.024 0.006 0.002
H -1.950 -1.569 0.953 -4.267 -2.600 6.092
H -0.422 -0.118 1.792 -0.021 -0.012 0.012
H 0.984 1.898 1.343 0.003 0.005 0.013
H 1.580 3.726 -0.215 0.002 -0.002 0.002
H -0.390 1.923 -3.327 -0.002 0.001 0.003
H -1.092 0.013 -1.895 -0.001 -0.004 -0.005